Calculated conformers (gas phase, atoms numbered as in the SMILES, hydrogens last, from a machine-learned potential, ±0.004 eV)

N#C[C@@H](N)N[C@H]1O[C@@H]2[C@H](O1)[C@@H]2OC(F)(F)F

conformer: shape, relative energy (eV)
- 1: C2-C3-N4-H18 -170°; C2-C3-N5-C6 154°; C3-N5-C6-O7 -68°; C9-C11-O12-C13 89°; C11-O12-C13-F14 63°, 0.000
- 2: C2-C3-N4-H18 -177°; C2-C3-N5-C6 144°; C3-N5-C6-O7 -56°; C9-C11-O12-C13 89°; C11-O12-C13-F14 -61°, 0.037
- 3: C2-C3-N4-H18 55°; C2-C3-N5-C6 61°; C3-N5-C6-O7 64°; C9-C11-O12-C13 91°; C11-O12-C13-F14 -177°, 0.066
- 4: C2-C3-N4-H18 -58°; C2-C3-N5-C6 -52°; C3-N5-C6-O7 176°; C9-C11-O12-C13 -159°; C11-O12-C13-F14 -65°, 0.069
- 5: C2-C3-N4-H18 55°; C2-C3-N5-C6 165°; C3-N5-C6-O7 175°; C9-C11-O12-C13 -160°; C11-O12-C13-F14 57°, 0.080

N#C[C@@H](N)O/N=C/c1cc(Br)nnn1

- 1: C2-C3-N4-H16 -177°; C2-C3-O5-N6 -61°; C3-O5-N6-C7 -179°; N6-C7-C8-C9 8°, 0.000
- 2: C2-C3-N4-H16 -178°; C2-C3-O5-N6 67°; C3-O5-N6-C7 -177°; N6-C7-C8-C9 -5°, 0.024
- 3: C2-C3-N4-H16 -177°; C2-C3-O5-N6 167°; C3-O5-N6-C7 176°; N6-C7-C8-C9 -4°, 0.030
- 4: C2-C3-N4-H16 -89°; C2-C3-O5-N6 162°; C3-O5-N6-C7 171°; N6-C7-C8-C9 1°, 0.124

N#C[C@@H](N)c1nncnc1SC#CC1(CCO)CCCC1

- 1: C2-C3-N4-H23 -168°; C2-C3-C5-N6 113°; N9-C10-S11-C12 -11°; C13-C14-C15-C16 59°; C14-C15-C16-O17 -84°; hydrogen bond O17-H···N9 2.06 Å, 0.000
- 2: C2-C3-N4-H23 53°; C2-C3-C5-N6 120°; N9-C10-S11-C12 7°; C13-C14-C15-C16 -37°; C14-C15-C16-O17 -50°; hydrogen bond O17-H···N9 2.06 Å, 0.040
- 3: C2-C3-N4-H23 75°; C2-C3-C5-N6 -105°; N9-C10-S11-C12 -1°; C13-C14-C15-C16 56°; C14-C15-C16-O17 65°, 0.176
- 4: C2-C3-N4-H23 66°; C2-C3-C5-N6 125°; N9-C10-S11-C12 8°; C13-C14-C15-C16 63°; C14-C15-C16-O17 -179°, 0.190
- 5: C2-C3-N4-H23 -49°; C2-C3-C5-N6 113°; N9-C10-S11-C12 -13°; C13-C14-C15-C16 60°; C14-C15-C16-O17 -177°, 0.224

N#C[C@@H](/N=N/C1CCCC1)c1ccc([N+](=O)[O-])cc1

- 1: C2-C3-N4-N5 -133°; N4-N5-C6-C7 -121°; C2-C3-C11-C12 161°; C13-C14-N15-O16 -178°, 0.000
- 2: C2-C3-N4-N5 -136°; N4-N5-C6-C7 -127°; C2-C3-C11-C12 162°; C13-C14-N15-O16 1°, 0.015
- 3: C2-C3-N4-N5 -134°; N4-N5-C6-C7 120°; C2-C3-C11-C12 -19°; C13-C14-N15-O16 1°, 0.015
- 4: C2-C3-N4-N5 -135°; N4-N5-C6-C7 -130°; C2-C3-C11-C12 -22°; C13-C14-N15-O16 179°, 0.015
- 5: C2-C3-N4-N5 -133°; N4-N5-C6-C7 124°; C2-C3-C11-C12 163°; C13-C14-N15-O16 180°, 0.016

N#C[C@@H](N[C@@H]1SCCC[C@@H]1Cl)[C@H]1C[C@](N)([N+](=O)[O-])C1

- 1: C2-C3-N4-C5 -65°; C3-N4-C5-S6 -60°; C2-C3-C12-C13 67°; C13-C14-N15-H33 170°; C13-C14-N16-O17 -52°; N4 on C5 equatorial; Cl11 on C10 axial, 0.000
- 2: C2-C3-N4-C5 -70°; C3-N4-C5-S6 -61°; C2-C3-C12-C13 66°; C13-C14-N15-H33 169°; C13-C14-N16-O17 128°; N4 on C5 equatorial; Cl11 on C10 axial, 0.000
- 3: C2-C3-N4-C5 -65°; C3-N4-C5-S6 -62°; C2-C3-C12-C13 -54°; C13-C14-N15-H33 178°; C13-C14-N16-O17 -22°; N4 on C5 equatorial; Cl11 on C10 axial, 0.107
- 4: C2-C3-N4-C5 -73°; C3-N4-C5-S6 -65°; C2-C3-C12-C13 64°; C13-C14-N15-H33 175°; C13-C14-N16-O17 -46°; N4 on C5 axial; Cl11 on C10 equatorial, 0.108
- 5: C2-C3-N4-C5 -58°; C3-N4-C5-S6 -61°; C2-C3-C12-C13 -170°; C13-C14-N15-H33 55°; C13-C14-N16-O17 100°; N4 on C5 equatorial; Cl11 on C10 axial, 0.183

N#C[C@@H](N[C@@H]1SCCC[C@H]1Cl)[C@H]1C[C@@](N)([N+](=O)[O-])C1

- 1: C2-C3-N4-C5 -80°; C3-N4-C5-S6 -68°; C2-C3-C12-C13 174°; C13-C14-N15-H33 -171°; C13-C14-N16-O17 42°; N4 on C5 axial; Cl11 on C10 axial; hydrogen bond N4-H···O17 2.20 Å, 0.000
- 2: C2-C3-N4-C5 -60°; C3-N4-C5-S6 -74°; C2-C3-C12-C13 64°; C13-C14-N15-H33 -170°; C13-C14-N16-O17 49°, 0.167
- 3: C2-C3-N4-C5 -60°; C3-N4-C5-S6 -75°; C2-C3-C12-C13 -174°; C13-C14-N15-H33 -169°; C13-C14-N16-O17 -125°, 0.190
- 4: C2-C3-N4-C5 -56°; C3-N4-C5-S6 -74°; C2-C3-C12-C13 -57°; C13-C14-N15-H33 -169°; C13-C14-N16-O17 138°, 0.213